Reaction enthalpies from bond strengths, computed (isolated molecules, 298.15 K, bond dissociation enthalpies in kJ/mol, from a machine-learned potential, ±2 kJ/mol)

NC(C=O)C(=O)OCC1CC1 + ammonia, N → NC(N)C=O + O=COCC1CC1
Broken: C-C in NC(C=O)C(=O)OCC1CC1 281.1, N-H in ammonia, N 448.6
Formed: C-N in NC(N)C=O 269.1, C-H in O=COCC1CC1 413.1
ΔH = 729.7 - 682.2 = 47.5 kJ/mol